Calculated positions (pm), relaxed positions (pm), forces (nN, ±0.014) and work on the way back, half of force times distance (zJ), distorted molecules. Atoms in the order of the SMILES, hydrogens last

CC[C@@H](CN)Cc1ccc(Cl)cc1

atom  x (pm)  y (pm)  z (pm)  x0 (pm)  y0 (pm)  z0 (pm)  Fx (nN)  Fy (nN)  Fz (nN)  work (zJ)
C1    -194.1  242.2   26.1    -192.6   238.3    25.3     0.442    -1.798   0.274    4
C2    -170.3  113.8   -54.3   -167.7   109.9    -52.7    -0.139   -1.776   0.629    4
C3    -155.1  -17.3   33.6    -152.3   -14.5    34.7     0.846    4.145    1.457    8
C4    -152.4  -136.5  -51.2   -152.8   -138.9   -53.3    -1.508   -2.482   -3.531   7
N5    -141.2  -260.2  25.5    -143.7   -261.3   26.4     -3.493   -0.481   3.095    6
C6    -30.5   -8.0    127.0   -29.4    -8.8     127.4    0.512    -3.305   -0.611   1
C7    102.2   -4.6    51.0    102.6    -5.4     55.0     -2.385   -1.837   1.858    4
C8    164.3   -124.0  19.1    166.6    -124.2   19.0     1.862    -0.168   -0.552   2
C9    289.5   -123.9  -46.1   287.6    -123.2   -49.3    -1.303   2.730    -0.258   3
C10   350.0   -2.3    -84.1   345.7    -1.5     -82.1    -4.837   0.839    2.882    14
Cl11  495.6   -2.0    -167.0  496.6    1.0      -167.5   1.626    0.262    -0.929   1
C12   281.1   119.7   -46.4   285.1    118.3    -47.0    4.592    -1.561   -2.411   11
C13   162.4   113.9   20.3    164.0    115.2    21.4     -0.093   2.583    -0.031   2
H14   -281.7  228.8   90.6    -279.9   228.1    89.9     0.417    0.385    -0.028   0
H15   -104.9  264.1   85.8    -107.9   265.0    88.4     -0.578   0.106    0.128    1
H16   -209.8  324.4   -40.8   -210.6   321.9    -42.1    -0.310   0.826    -0.465   -1
H17   -78.8   124.3   -114.4  -78.8    121.0    -115.5   -0.479   -0.077   -0.019   0
H18   -255.1  93.2    -122.0  -251.5   93.5     -121.0   0.565    0.499    0.172    1
H19   -241.8  -21.5   101.1   -240.2   -20.0    100.2    -0.054   -0.067   -0.231   0
H20   -244.4  -136.1  -119.6  -242.3   -135.4   -116.6   1.542    0.103    1.290    4
H21   -66.7   -137.9  -120.0  -66.5    -136.0   -120.1   -0.144   0.545    0.254    0
H22   -229.0  -269.4  89.8    -225.8   -270.4   85.1     3.343    0.241    -2.431   11
H23   -143.9  -341.3  -34.8   -143.3   -342.4   -34.2    -0.066   0.124    -0.122   0
H24   -36.1   76.9    191.1   -37.8    78.9     191.6    -0.337   1.097    0.781    2
H25   -30.4   -101.7  191.9   -31.8    -96.5    191.9    -0.006   1.992    -1.167   5
H26   119.5   -218.1  49.0    119.9    -218.4   44.9     -0.058   0.151    -0.200   0
H27   333.1   -213.7  -77.6   336.7    -215.4   -76.7    1.053    -1.899   -0.263   3
H28   332.4   213.4   -73.9   332.3    212.1    -72.5    -0.902   -0.733   0.489    1
H29   117.8   208.9   49.6    117.3    208.7    49.5     -0.107   -0.441   -0.057   0

Sum of the work: 95 zJ. Energy above the relaxed shape: 97 zJ

O=C=C(COC(F)(F)F)c1ccc([N+](=O)[O-])cc1

atom  x (pm)  y (pm)  z (pm)  x0 (pm)  y0 (pm)  z0 (pm)  Fx (nN)  Fy (nN)  Fz (nN)  work (zJ)
O1    -264.6  269.1   -113.1  -261.2   271.5    -122.5   -5.343   3.124    -3.150   9
C2    -176.1  212.6   -72.3   -175.4   213.7    -70.9    -2.271   1.745    -0.777   0
C3    -82.4   157.5   -13.6   -75.6    148.6    -12.6    11.368   -6.451   4.577    70
C4    -16.3   228.1   110.6   -13.7    213.0    106.5    8.020    -24.698  -1.570   200
O5    -57.6   131.0   223.6   -59.6    143.6    224.9    1.844    7.405    0.087    45
C6    13.5    179.0   354.3   7.9      173.9    336.6    1.613    1.254    -19.744  167
F7    22.9    304.9   356.1   6.7      305.0    363.1    -2.990   5.674    2.952    35
F8    -43.0   109.5   427.6   -47.2    110.0    437.7    -8.072   -6.769   14.827   90
F9    132.4   142.8   335.4   136.9    137.8    329.3    8.192    -3.351   0.466    25
C10   -23.7   21.4    -65.6   -32.2    18.2     -64.4    -1.748   1.114    2.485    7
C11   -74.4   -29.4   -186.8  -82.0    -32.1    -185.4   -0.905   1.071    0.608    2
C12   -39.9   -156.5  -236.9  -40.6    -154.9   -234.0   -1.756   5.289    2.686    9
C13   34.1    -229.7  -158.9  52.1     -227.5   -160.7   7.369    -2.104   5.161    59
N14   103.7   -358.2  -208.5  96.7     -357.4   -211.6   -7.461   6.070    1.064    27
O15   178.8   -413.0  -138.5  179.6    -418.6   -145.8   4.816    -3.229   2.616    1
O16   51.0    -394.2  -309.0  48.2     -396.6   -316.8   0.121    -2.822   -4.316   20
C17   87.5    -179.5  -38.7   103.6    -180.9   -41.0    4.584    -5.315   2.163    38
C18   62.5    -61.5   21.0    60.7     -58.0    7.1      -4.210   3.147    -6.669   56
H19   107.3   206.9   108.0   94.9     205.6    101.0    -5.325   1.894    -0.529   34
H20   -41.5   314.4   109.3   -41.9    317.8    114.3    -5.069   17.264   1.742    35
H21   -152.4  30.4    -237.5  -153.5   25.4     -242.9   1.159    -0.608   0.077    1
H22   -74.6   -199.7  -318.8  -78.3    -194.4   -326.9   -2.606   -1.815   -6.116   25
H23   167.0   -247.6  9.1     175.0    -240.6   13.3     -2.302   1.629    -1.105   -6
H24   110.1   -21.2   103.6   98.9     -22.8    101.8    0.969    0.480    2.464    -8

Sum of the work: 941 zJ. Energy above the relaxed shape: 927 zJ

C=C[C@@H](N/C=C\C(C)C)C(C)C

atom  x (pm)  y (pm)  z (pm)  x0 (pm)  y0 (pm)  z0 (pm)  Fx (nN)  Fy (nN)  Fz (nN)  work (zJ)
C1    0.4     -29.9   -257.8  0.4      -29.9    -257.8   -0.010   0.068    -0.011   0
C2    -20.6   95.7    -218.6  -20.6    95.7     -218.6   -0.009   -0.024   -0.011   0
C3    -28.4   141.3   -75.0   -28.4    141.3    -75.0    0.060    0.020    0.014    0
N4    -26.2   32.5    21.0    -26.2    32.5     21.0     -0.098   0.010    -0.007   0
C5    -138.4  -48.8   31.8    -138.4   -48.8    31.8     0.165    0.029    -0.009   0
C6    -138.7  -178.1  67.2    -138.7   -178.1   67.2     5.196    2.705    -0.674   0
C7    -15.1   -258.7  95.1    -15.1    -258.7   95.1     0.124    0.063    0.006    0
C8    34.8    -237.0  238.2   34.8     -237.0   238.2    -0.031   0.030    -0.012   0
C9    -39.7   -406.8  68.9    -39.7    -406.8   68.9     -0.086   -0.025   0.026    0
C10   82.3    242.2   -39.2   82.3     242.2    -39.2    -0.002   0.014    -0.048   0
C11   58.5    300.7   99.4    58.5     300.7    99.4     0.024    -0.016   0.042    0
C12   93.5    354.5   -141.8  93.5     354.5    -141.8   -0.046   0.005    0.004    0
H13   5.0     -55.1   -362.8  5.0      -55.1    -362.8   0.002    -0.001   -0.017   0
H14   11.1    -110.7  -186.9  11.1     -110.7   -186.9   0.007    -0.035   0.023    0
H15   -34.5   172.4   -293.9  -34.5    172.4    -293.9   0.000    -0.014   0.012    0
H16   -124.2  193.0   -61.6   -124.2   193.0    -61.6    -0.025   0.008    0.000    0
H17   61.3    -17.8   21.6    61.3     -17.8    21.6     0.009    -0.015   -0.005   0
H18   -231.7  3.0     13.2    -231.7   3.0      13.2     0.024    -0.025   0.009    0
H19   -227.0  -222.8  78.7    -234.7   -226.6   79.7     -5.460   -2.776   0.699    27
H20   64.3    -225.7  26.9    64.3     -225.7   26.9     0.041    0.001    -0.008   0
H21   127.7   -291.2  256.1   127.7    -291.2   256.1    0.028    -0.018   0.012    0
H22   51.7    -131.2  258.2   51.7     -131.2   258.2    0.005    -0.012   0.000    0
H23   -39.7   -272.7  309.5   -39.7    -272.7   309.5    0.003    0.010    -0.006   0
H24   50.2    -465.6  87.0    50.2     -465.6   87.0     0.008    0.000    0.003    0
H25   -118.1  -444.1  135.3   -118.1   -444.1   135.3    0.038    0.012    -0.038   0
H26   -71.9   -423.8  -33.8   -71.9    -423.8   -33.8    0.006    -0.002   0.003    0
H27   176.7   186.6   -38.7   176.7    186.6    -38.7    0.005    -0.004   0.004    0
H28   -32.9   360.4   99.6    -32.9    360.4    99.6     -0.015   0.014    -0.003   0
H29   141.0   366.0   128.2   141.0    366.0    128.2    -0.015   -0.011   -0.013   0
H30   48.0    222.6   174.3   48.0     222.6    174.3    0.003    0.010    -0.009   0
H31   126.0   318.8   -239.3  126.0    318.8    -239.3   0.009    0.004    0.010    0
H32   -2.8    404.8   -154.2  -2.8     404.8    -154.2   0.027    -0.017   0.000    0
H33   165.3   429.1   -107.9  165.3    429.1    -107.9   0.010    -0.007   0.000    0

Sum of the work: 27 zJ. Energy above the relaxed shape: 25 zJ

C=C[C@@H](CCl)N/C=C/C(F)(F)F

atom  x (pm)  y (pm)  z (pm)  x0 (pm)  y0 (pm)  z0 (pm)  Fx (nN)  Fy (nN)  Fz (nN)  work (zJ)
C1    -126.1  182.4   -121.0  -127.7   184.7    -119.7   -0.812   0.964    1.860    3
C2    -59.4   162.0   -7.5    -61.9    159.7    -6.8     -0.981   -1.004   0.465    3
C3    71.5    91.2    0.6     73.3     93.8     -2.2     2.125    2.055    -2.409   8
C4    176.2   203.8   21.0    176.1    202.6    24.7     -0.687   -1.518   4.295    9
Cl5   342.1   137.8   30.5    342.3    137.2    31.3     0.115    0.023    -0.185   0
N6    82.4    -4.3    104.7   80.4     -5.3     103.2    -1.565   0.031    0.173    1
C7    19.4    -124.7  89.8    21.6     -128.5   87.0     0.636    -3.512   1.176    6
C8    -64.7   -164.8  -6.8    -66.0    -162.9   -8.3     -1.561   0.463    -0.522   2
C9    -128.2  -304.5  -10.0   -126.3   -298.0   -12.0    0.953    7.275    -0.803   25
F10   -261.4  -293.4  -3.1    -260.5   -293.4   -3.5     -0.638   -0.733   0.125    0
F11   -85.1   -376.7  86.3    -83.7    -377.5   87.0     0.712    -3.233   2.901    3
F12   -98.0   -358.5  -124.8  -99.1    -361.6   -127.5   0.033    -2.138   -2.164   6
H13   -89.3   153.0   -215.3  -88.6    153.4    -215.7   0.702    -0.598   -1.409   0
H14   -221.7  233.0   -118.5  -222.8   235.9    -119.0   0.089    0.011    -0.113   0
H15   -101.5  187.2   89.7    -102.6   189.6    89.1     -0.073   0.310    -0.351   1
H16   94.4    46.1    -98.5   94.9     48.3     -99.7    -0.271   0.026    0.550    0
H17   173.2   276.5   -54.6   173.7    276.3    -54.8    -0.138   1.186    -1.552   0
H18   157.6   251.1   122.6   157.2    251.0    120.2    0.291    -0.629   -2.066   2
H19   170.4   -6.2    150.5   169.7    -9.1     149.6    0.920    -0.232   0.518    0
H20   48.3    -204.2  164.7   49.8     -200.8   162.1    -0.420   1.924    -1.154   4
H21   -104.6  -97.2   -84.0   -100.1   -95.5    -85.2    0.569    -0.673   0.666    0

Sum of the work: 73 zJ. Energy above the relaxed shape: 72 zJ